## Computed enthalpies of isomers (gas phase, 298.15 K)

### C12H19NO3S (±0.3 kcal/mol)

isomer: relative enthalpy (kcal/mol)
- CC(C)[C@@]1(C#N)CCC[C@@H]2CO[C@H](O)O[C@]21S: 4.3
- CC(C)[C@@]1(C#N)CCC[C@@H]2CO[C@@H](O)O[C@@]21S: 4.1
- CC(C)[C@@]1(C#N)CCC[C@@H]2CO[C@@H](O)O[C@]21S: 2.0
- CC(C)[C@@]1(C#N)CCC[C@H]2CO[C@@H](O)O[C@@]21S: 0.0

### C10H12O3S (±0.2 kcal/mol)

- CS(=O)(=O)/C=C\[C@@H]1C[C@@H]1c1ccco1: 2.6
- CS(=O)(=O)/C=C\[C@@H]1C[C@H]1c1ccco1: 2.3
- CS(=O)(=O)/C=C/[C@@H]1C[C@@H]1c1ccco1: 1.0
- CS(=O)(=O)/C=C/[C@@H]1C[C@H]1c1ccco1: 0.0

### C8H12N2Si (±0.5 kcal/mol)

- C/N=C(\[SiH3])Cc1ccncc1: 9.8
- C#Cc1cc([Si](C)(C)C)[nH]n1: 7.2
- C/N=C(\C[SiH3])c1ccncc1: 3.5
- C[Si](C)(C)C#Cc1cc[nH]n1: 0.0

### C6H8N2O (±0.4 kcal/mol)

- C#C[C@@](N)(C#N)COC: 53.4
- N#C/C(CC1CC1)=N\O: 51.7
- C#CC[C@@](N)(C#N)OC: 45.0
- C=C(C)C/C(C#N)=N/O: 42.9
- C=C(C)/C(CC#N)=N/O: 37.8
- CC#C[C@@](N)(C#N)CO: 37.2
- C#CC[C@@](N)(C#N)CO: 36.0
- C#CC[C@@](O)(C#N)CN: 35.2
- C=CC[C@@](N)(C#N)C=O: 17.7
- C#CCC(=N)NC(C)=O: 17.5
- CC[C@@](O)(C#N)CC#N: 0.2
- CC(=O)CC(=N)CC#N: 0.0

### C4H12N2 (±0.3 kcal/mol)

- CCCC(N)N: 0.9
- CC(C)(N)CN: 0.0

### C6H10N2O2 (±0.5 kcal/mol)

- CCOCCc1cnon1: 66.7
- CC#C[C@@H](NCN)C(=O)O: 39.3
- CC#C[C@@H](N)C(=O)NCO: 35.6
- CN(C)/N=C/C=C/C(=O)O: 35.1
- C=CCNC(=O)N[C@@H]1CO1: 35.1
- CC#CCNC(=O)[C@@H](N)O: 31.6
- C=C[C@@H](N)N/C=C\C(=O)O: 13.0
- CC(=O)N[C@@H](CO)CC#N: 0.0

### C13H26N2O3S (±0.3 kcal/mol)

- CS(=O)(=O)[C@@H]1CCC[C@](CCO)(CN[C@@H]2CCN2)C1: 5.4
- CS(=O)(=O)[C@@H]1CCC[C@](CCO)(CN[C@H]2CCN2)C1: 4.2
- CS(=O)(=O)[C@@H]1CCC[C@@](CCO)(CN[C@@H]2CCN2)C1: 3.7
- CS(=O)(=O)[C@@H]1CCC[C@@](CCO)(CN[C@H]2CCN2)C1: 0.0

### C7H17N3O (±0.5 kcal/mol)

- CN(C)[C@@]1(O)CC[C@H](NN)C1: 45.4
- CN(C)CN(C)C(=O)CCN: 22.8
- CC(=O)N[C@@H](CN)CN(C)C: 15.0
- CC(C)(C)[C@@H](N)C(=O)NCN: 0.0